## Computed bond dissociation enthalpy by substituent (isolated molecules, 298.15 K, ±0.02 eV)

| substituent | molecule | product | bond dissociation enthalpy (eV) |
| --- | --- | --- | --- |
| acetyl | CC(=O)Nc1ccnc(C(C)=O)n1 | CC(=O)Nc1[c]cnc(C(C)=O)n1 + [H] | 5.001 |
| isopropyl | CC(=O)Nc1ccnc(C(C)C)n1 | CC(=O)Nc1[c]cnc(C(C)C)n1 + [H] | 5.005 |
| benzyl | CC(=O)Nc1ccnc(Cc2ccccc2)n1 | CC(=O)Nc1[c]cnc(Cc2ccccc2)n1 + [H] | 5.007 |
| tert-butyl | CC(=O)Nc1ccnc(C(C)(C)C)n1 | CC(=O)Nc1[c]cnc(C(C)(C)C)n1 + [H] | 5.007 |
| methyl | CC(=O)Nc1ccnc(C)n1 | CC(=O)Nc1[c]cnc(C)n1 + [H] | 5.008 |
| carbamoyl | CC(=O)Nc1ccnc(C(N)=O)n1 | CC(=O)Nc1[c]cnc(C(N)=O)n1 + [H] | 5.010 |
| vinyl | C=Cc1nccc(NC(C)=O)n1 | C=Cc1nc[c]c(NC(C)=O)n1 + [H] | 5.012 |
| trifluoromethyl | CC(=O)Nc1ccnc(C(F)(F)F)n1 | CC(=O)Nc1[c]cnc(C(F)(F)F)n1 + [H] | 5.014 |
| carboxy | CC(=O)Nc1ccnc(C(=O)O)n1 | CC(=O)Nc1[c]cnc(C(=O)O)n1 + [H] | 5.018 |
| nitro | CC(=O)Nc1ccnc([N+](=O)[O-])n1 | CC(=O)Nc1[c]cnc([N+](=O)[O-])n1 + [H] | 5.032 |
| chloro | CC(=O)Nc1ccnc(Cl)n1 | CC(=O)Nc1[c]cnc(Cl)n1 + [H] | 5.032 |
| dimethylamino | CC(=O)Nc1ccnc(N(C)C)n1 | CC(=O)Nc1[c]cnc(N(C)C)n1 + [H] | 5.055 |